# Enthalpies of isomers, computed (isolated molecules, 298.15 K)

## C8H13NO2S (±0.2 kcal/mol)

isomer: relative enthalpy (kcal/mol)
C=C[C@H](NC(C)=O)S/C=C/OC: 0.0
C=C[C@H](NC(C)=O)S/C=C\OC: 3.1

## C11H22O2 (±0.2 kcal/mol)

CCO[C@H]1CCCC[C@H](CCO)C1: 0.0
CCO[C@H]1CCCC[C@@H](CCO)C1: 3.2

## C10H15NO3 (±0.2 kcal/mol)

CO/C(Cc1ccco1)=N/CCCO: 0.0
CO/C(Cc1ccco1)=N\CCCO: 3.7

## C12H11NO2 (±0.2 kcal/mol)

C=C/C=C(/C=O)C(=O)c1ccc(N)cc1: 0.0
C=C/C=C(\C=O)C(=O)c1ccc(N)cc1: 0.6

## C10H18O2 (±0.2 kcal/mol)

CC(C)[C@H]1CCCC[C@@H]1C(=O)O: 0.0
CC(C)[C@H]1CCCC[C@H]1C(=O)O: 2.6

## C6H13O3PS (±0.2 kcal/mol)

CS[C@H]1CCC[C@H]1P(=O)(O)O: 0.0
CS[C@H]1CCC[C@@H]1P(=O)(O)O: 0.2

## C7H12O2 (±0.19 kcal/mol)

CC(=O)[C@H]1C[C@@H](C)CO1: 0.0
CC(=O)[C@H]1C[C@H](C)CO1: 0.1

## C8H10FNO (±0.5 kcal/mol)

NCOCc1ccc(F)cc1: 0.0
COCNc1cccc(F)c1: 2.8